Tautomeric equilibria (calculated, gas phase, 298.15 K, ±0.4 kcal/mol):

tautomer A: tautomer B; ΔH (A to B) (kcal/mol); ΔG (A to B) (kcal/mol)
- N#CNc1nnno1: N#CN=c1nn[nH]o1; 22.0; 22.7
- N#CNc1nnno1: N#CN=c1[nH]nno1; 1.0; 1.6
- CC(CC=O)CN(C)C: CC(C=CO)CN(C)C; 10.2; 10.4
- C=Cc1cccnc1S: CC=C1C=CC=NC1=S; 20.4; 20.1
- C=Cc1cccnc1S: C=Cc1ccc[nH]c1=S; 1.0; 1.4
- C=CCCC(=O)C=CS: C=CCCC(=O)CC=S; 6.3; 5.5
- C=CCCC(=O)C=CS: C=CCC=C(O)CC=S; 15.5; 15.2
- C=CCCC(=O)C=CS: C=CCCC(O)=CC=S; 0.3; 0.8
- C=CCCC(=O)C=CS: C=CCC=C(O)C=CS; 12.1; 11.4
- CCCN=O: CCC=NO; -15.4; -15.1
- CC(=O)CCC(N)C#N: CC(O)=CCC(N)C#N; 8.3; 9.0
- CC(=O)CCC(N)C#N: C=C(O)CCC(N)C#N; 13.0; 12.8
- NC=CCC(N)=O: NC=CC=C(N)O; 17.6; 18.4
- NC=CCC(N)=O: N=CCCC(=N)O; 12.0; 12.2
- NC=CCC(N)=O: N=C(O)CC=CN; 12.2; 12.1
- NC=CCC(N)=O: N=CCC=C(N)O; 22.9; 22.8